Conformers (computed, isolated molecules, atoms numbered as in the SMILES, hydrogens last, from a machine-learned potential, ±0.1 kcal/mol):

CN(C)[C@H](F)CC(C)(C)C

conformer	shape	energy above the lowest (kcal/mol)
1	C1-N2-C4-F5 61°; N2-C4-C6-C7 -64°; C4-C6-C7-C8 -164°	0.00
2	C1-N2-C4-F5 65°; N2-C4-C6-C7 -153°; C4-C6-C7-C8 -175°	0.12
3	C1-N2-C4-F5 -158°; N2-C4-C6-C7 -168°; C4-C6-C7-C8 55°	3.96
4	C1-N2-C4-F5 -54°; N2-C4-C6-C7 -168°; C4-C6-C7-C8 -178°	4.86

CN(C)[C@H](F)CC(N)=O

conformer	shape	energy above the lowest (kcal/mol)
1	C1-N2-C4-F5 -66°; N2-C4-C6-C7 -64°; C4-C6-C7-N8 28°; C6-C7-N8-H19 2°; hydrogen bond N8-H···N2 2.08 Å	0.00
2	C1-N2-C4-F5 -64°; N2-C4-C6-C7 -165°; C4-C6-C7-N8 -42°; C6-C7-N8-H19 -176°	0.68
3	C1-N2-C4-F5 63°; N2-C4-C6-C7 -168°; C4-C6-C7-N8 -123°; C6-C7-N8-H19 172°	1.46
4	C1-N2-C4-F5 -71°; N2-C4-C6-C7 -66°; C4-C6-C7-N8 126°; C6-C7-N8-H19 -174°	1.96
5	C1-N2-C4-F5 67°; N2-C4-C6-C7 -52°; C4-C6-C7-N8 -74°; C6-C7-N8-H19 -9°	2.29

CN(C)[C@H](F)C[C@H]1CO1

conformer	shape	energy above the lowest (kcal/mol)
1	C1-N2-C4-F5 60°; N2-C4-C6-C7 -60°; C4-C6-C7-C8 -141°	0.00
2	C1-N2-C4-F5 -66°; N2-C4-C6-C7 -160°; C4-C6-C7-C8 -24°	0.48
3	C1-N2-C4-F5 65°; N2-C4-C6-C7 -172°; C4-C6-C7-C8 92°	0.60
4	C1-N2-C4-F5 62°; N2-C4-C6-C7 -59°; C4-C6-C7-C8 107°	0.93
5	C1-N2-C4-F5 64°; N2-C4-C6-C7 -170°; C4-C6-C7-C8 -157°	2.10

CN(C)[C@H](F)C[C@@H]1CO1

conformer	shape	energy above the lowest (kcal/mol)
1	C1-N2-C4-F5 -65°; N2-C4-C6-C7 -171°; C4-C6-C7-C8 142°	0.00
2	C1-N2-C4-F5 -66°; N2-C4-C6-C7 -56°; C4-C6-C7-C8 -90°	0.51
3	C1-N2-C4-F5 66°; N2-C4-C6-C7 -54°; C4-C6-C7-C8 162°	0.55
4	C1-N2-C4-F5 66°; N2-C4-C6-C7 -170°; C4-C6-C7-C8 -93°	0.73
5	C1-N2-C4-F5 62°; N2-C4-C6-C7 -72°; C4-C6-C7-C8 33°	1.38

CN(C)[C@H](F)CO

conformer	shape	energy above the lowest (kcal/mol)
1	C1-N2-C4-F5 -73°; N2-C4-C6-O7 -54°; C4-C6-O7-H17 36°; hydrogen bond O7-H···N2 2.26 Å	0.00
2	C1-N2-C4-F5 62°; N2-C4-C6-O7 -176°; C4-C6-O7-H17 -56°	0.66
3	C1-N2-C4-F5 -64°; N2-C4-C6-O7 79°; C4-C6-O7-H17 50°	1.51
4	C1-N2-C4-F5 -64°; N2-C4-C6-O7 -162°; C4-C6-O7-H17 -167°	3.20

CN(C)[C@H](F)CS(C)(=O)=O

conformer	shape	energy above the lowest (kcal/mol)
1	C1-N2-C4-F5 63°; N2-C4-C6-S7 -164°; C4-C6-S7-C8 -74°	0.00
2	C1-N2-C4-F5 -72°; N2-C4-C6-S7 -71°; C4-C6-S7-C8 77°	0.20
3	C1-N2-C4-F5 -157°; N2-C4-C6-S7 -165°; C4-C6-S7-C8 -72°	3.32
4	C1-N2-C4-F5 61°; N2-C4-C6-S7 -159°; C4-C6-S7-C8 169°	3.39